Reaction energies (calculated, gas phase, 298.15 K, ±3 kJ/mol)

reaction: type | ΔH (kJ/mol)
N#Cn1cnc(F)n1 + O[N+](=O)[O-] (nitric acid) = N#Cn1nc(F)nc1[N+](=O)[O-] + O (water): nitration of the aromatic ring with nitric acid | -58
Oc1coc(Cl)n1 + ClCl (chlorine) = Oc1nc(Cl)oc1Cl + Cl (hydrogen chloride): chlorination of the aromatic ring | -100